# Electron affinities of radicals (computed, isolated molecules, 298.15 K, machine-learned potential, ±1.9 kJ/mol)

radical: anion; electron affinity (kJ/mol)
COC(=O)CC([NH])CF: COC(=O)CC([NH-])CF; 131.9
COC(=O)CC([NH])O: COC(=O)CC([NH-])O; 155.8
COC(=O)[CH]C(N)CF: COC(=O)[CH-]C(N)CF; 196.2
COC(=O)[CH]C(N)O: COC(=O)[CH-]C(N)O; 204.8
COC(=O)CC(N)[O]: COC(=O)CC(N)[O-]; 229.6